Conformers of CO[C@@H]1NCCC[C@@H]1OC(F)(F)F, computed (isolated molecules, atoms numbered as in the SMILES, hydrogens last, from a machine-learned potential, ±0.4 kJ/mol)

conformer,shape,relative energy (kJ/mol)
1,C1-O2-C3-N4 -140°; C7-C8-O9-C10 107°; C8-O9-C10-F11 -178°; O2 on C3 axial; O9 on C8 equatorial,0.00
2,C1-O2-C3-N4 -138°; C7-C8-O9-C10 65°; C8-O9-C10-F11 161°; O2 on C3 axial; O9 on C8 equatorial,3.88
3,C1-O2-C3-N4 -71°; C7-C8-O9-C10 163°; C8-O9-C10-F11 -51°; O2 on C3 axial; O9 on C8 equatorial,6.21
4,C1-O2-C3-N4 -159°; C7-C8-O9-C10 111°; C8-O9-C10-F11 -59°; O2 on C3 equatorial; O9 on C8 axial,14.14
5,C1-O2-C3-N4 -74°; C7-C8-O9-C10 -76°; C8-O9-C10-F11 166°; O2 on C3 axial; O9 on C8 equatorial,20.73